**Conformers (computed, gas phase, atoms numbered as in the SMILES, hydrogens last, ±0.004 eV)**

C=CCCC(=O)Br:

conformer	shape	relative energy (eV)
1	C1-C2-C3-C4 116°; C2-C3-C4-C5 179°; C3-C4-C5-O6 -2°	0.000
2	C1-C2-C3-C4 114°; C2-C3-C4-C5 68°; C3-C4-C5-O6 5°	0.001
3	C1-C2-C3-C4 116°; C2-C3-C4-C5 -59°; C3-C4-C5-O6 114°	0.005
4	C1-C2-C3-C4 0°; C2-C3-C4-C5 -180°; C3-C4-C5-O6 0°	0.006
5	C1-C2-C3-C4 -117°; C2-C3-C4-C5 -178°; C3-C4-C5-O6 105°	0.026

14
C=CCCC(=O)Br conformer 1, 0.000 eV
C 0.597 0.903 -2.269
C -0.277 0.305 -1.461
C 0.107 -0.550 -0.294
C -0.372 0.072 1.014
C -0.031 -0.776 2.205
O 0.503 -1.829 2.221
Br -0.593 0.076 3.893
H 0.270 1.519 -3.094
H 1.663 0.786 -2.126
H -1.339 0.444 -1.633
H 1.189 -0.678 -0.264
H -0.330 -1.545 -0.392
H -1.454 0.217 1.024
H 0.066 1.058 1.176

14
C=CCCC(=O)Br conformer 2, 0.001 eV
C 0.828 1.195 -1.898
C 0.407 0.144 -1.198
C 0.830 -0.139 0.211
C -0.325 -0.043 1.207
C -1.341 -1.134 1.025
O -1.298 -2.056 0.289
Br -2.876 -0.909 2.240
H 1.526 1.908 -1.476
H 0.494 1.368 -2.910
H -0.286 -0.557 -1.648
H 1.266 -1.138 0.276
H 1.597 0.575 0.511
H 0.026 -0.124 2.238
H -0.846 0.911 1.132

14
C=CCCC(=O)Br conformer 3, 0.005 eV
C 1.751 1.170 0.247
C 1.170 0.231 -0.497
C 0.380 -0.907 0.069
C -1.092 -0.854 -0.360
C -1.760 0.423 0.067
O -2.183 1.287 -0.616
Br -1.896 0.573 2.034
H 2.298 1.986 -0.203
H 1.689 1.145 1.327
H 1.236 0.289 -1.579
H 0.783 -1.859 -0.280
H 0.444 -0.901 1.156
H -1.181 -0.898 -1.446
H -1.641 -1.684 0.081

14
C=CCCC(=O)Br conformer 4, 0.006 eV
C -0.653 1.931 0.859
C 0.321 1.629 0.002
C 0.665 0.262 -0.508
C -0.221 -0.841 0.041
C 0.165 -2.190 -0.491
O 1.033 -2.457 -1.246
Br -0.992 -3.614 0.230
H -0.820 2.953 1.165
H -1.308 1.182 1.281
H 0.941 2.430 -0.383
H 0.610 0.263 -1.598
H 1.708 0.042 -0.272
H -0.177 -0.902 1.130
H -1.272 -0.686 -0.211

O=C(NC(O)O)c1ccccc1:

conformer	shape	relative energy (eV)
1	O1-C2-N3-C4 4°; C2-N3-C4-O5 63°; N3-C4-O5-H15 -61°; N3-C4-O6-H16 58°; O1-C2-C7-C8 158°; hydrogen bond O5-H···O1 2.22 Å; hydrogen bond O6-H···O1 2.14 Å	0.000
2	O1-C2-N3-C4 2°; C2-N3-C4-O5 62°; N3-C4-O5-H15 -65°; N3-C4-O6-H16 -156°; O1-C2-C7-C8 15°; hydrogen bond O5-H···O1 2.19 Å	0.014
3	O1-C2-N3-C4 10°; C2-N3-C4-O5 78°; N3-C4-O5-H15 -167°; N3-C4-O6-H16 47°; O1-C2-C7-C8 155°; hydrogen bond O6-H···O1 1.86 Å	0.026
4	O1-C2-N3-C4 7°; C2-N3-C4-O5 149°; N3-C4-O5-H15 172°; N3-C4-O6-H16 -46°; O1-C2-C7-C8 158°	0.093
5	O1-C2-N3-C4 -7°; C2-N3-C4-O5 -153°; N3-C4-O5-H15 -170°; N3-C4-O6-H16 47°; O1-C2-C7-C8 155°	0.109

CC(=O)Nc1cscc1Cl:

conformer	shape	relative energy (eV)
1	C1-C2-N4-C5 177°; C2-N4-C5-C6 1°	0.000
2	C1-C2-N4-C5 0°; C2-N4-C5-C6 0°	0.199
3	C1-C2-N4-C5 9°; C2-N4-C5-C6 -105°	0.215

16
CC(=O)Nc1cscc1Cl conformer 1, 0.000 eV
C -0.398 -1.600 -2.391
C -0.273 -0.324 -1.598
O -0.301 0.777 -2.113
N -0.095 -0.506 -0.253
C 0.103 0.508 0.681
C 0.134 1.859 0.465
S 0.404 2.717 1.923
C 0.481 1.288 2.851
C 0.304 0.195 2.060
Cl 0.316 -1.430 2.632
H -1.058 -1.420 -3.234
H 0.585 -1.867 -2.778
H -0.775 -2.429 -1.797
H -0.085 -1.445 0.108
H 0.008 2.368 -0.471
H 0.650 1.308 3.913

16
CC(=O)Nc1cscc1Cl conformer 2, 0.199 eV
C 0.079 -1.146 2.099
C 1.267 -0.519 1.428
O 2.380 -0.549 1.913
N 1.081 0.115 0.219
C -0.045 0.308 -0.574
C -1.346 -0.084 -0.388
S -2.359 0.409 -1.679
C -1.071 1.156 -2.506
C 0.089 1.026 -1.808
Cl 1.598 1.661 -2.337
H -0.681 -0.396 2.313
H 0.421 -1.593 3.026
H -0.362 -1.913 1.464
H 1.938 0.505 -0.147
H -1.776 -0.631 0.427
H -1.213 1.651 -3.450

16
CC(=O)Nc1cscc1Cl conformer 3, 0.215 eV
C -1.771 1.009 0.314
C -1.024 1.351 -0.948
O -1.484 2.046 -1.829
N 0.250 0.839 -1.054
C 0.823 -0.100 -0.176
C 1.762 0.204 0.771
S 2.246 -1.170 1.657
C 1.194 -2.197 0.781
C 0.505 -1.494 -0.161
Cl -0.638 -2.186 -1.236
H -2.678 1.601 0.340
H -1.165 1.207 1.196
H -2.029 -0.050 0.317
H 0.696 1.014 -1.940
H 2.178 1.176 0.977
H 1.136 -3.250 0.992

CC(=O)[C@@H]1C=C1N(C)C:

conformer	shape	relative energy (eV)
1	C1-C2-C4-C5 25°; C5-C6-N7-C8 161°	0.000
2	C1-C2-C4-C5 26°; C5-C6-N7-C8 -161°	0.003